## Bond lengths and angles (computed, isolated molecules, atoms numbered as in the SMILES, hydrogens last)

### CSC[C@@H](c1nc(C(F)(F)F)co1)[C@H](Br)[Si](C)(C)CCl

{"bond": "C1-S2", "length_angstrom": 1.802}
{"bond": "S2-C3", "length_angstrom": 1.800}
{"bond": "C3-C4", "length_angstrom": 1.534}
{"bond": "C4-C5", "length_angstrom": 1.490}
{"bond": "C5:N6", "length_angstrom": 1.294}
{"bond": "N6:C7", "length_angstrom": 1.384}
{"bond": "C7-C8", "length_angstrom": 1.486}
{"bond": "C8-F9", "length_angstrom": 1.335}
{"bond": "C8-F10", "length_angstrom": 1.338}
{"bond": "C8-F11", "length_angstrom": 1.333}
{"bond": "C7:C12", "length_angstrom": 1.348}
{"bond": "C12:O13", "length_angstrom": 1.360}
{"bond": "C4-C14", "length_angstrom": 1.531}
{"bond": "C14-Br15", "length_angstrom": 1.968}
{"bond": "C14-Si16", "length_angstrom": 1.900}
{"bond": "Si16-C17", "length_angstrom": 1.860}
{"bond": "Si16-C18", "length_angstrom": 1.858}
{"bond": "Si16-C19", "length_angstrom": 1.883}
{"bond": "C19-Cl20", "length_angstrom": 1.797}
{"bond": "O13:C5", "length_angstrom": 1.357}

{"angle": "C1-S2-C3", "value_degrees": 99.6}
{"angle": "S2-C3-C4", "value_degrees": 114.0}
{"angle": "C3-C4-C5", "value_degrees": 110.5}
{"angle": "C3-C4-C14", "value_degrees": 114.1}
{"angle": "C5-C4-C14", "value_degrees": 113.6}
{"angle": "C4-C5-N6", "value_degrees": 127.0}
{"angle": "C4-C5-O13", "value_degrees": 119.0}
{"angle": "N6-C5-O13", "value_degrees": 114.0}
{"angle": "C5-N6-C7", "value_degrees": 104.0}
{"angle": "N6-C7-C8", "value_degrees": 121.9}
{"angle": "N6-C7-C12", "value_degrees": 109.8}
{"angle": "C8-C7-C12", "value_degrees": 128.4}
{"angle": "C7-C8-F9", "value_degrees": 111.7}
{"angle": "C7-C8-F10", "value_degrees": 110.3}

### FC(F)(F)C1C=CNC=C1

{"bond": "F1-C2", "length_angstrom": 1.341}
{"bond": "C2-F3", "length_angstrom": 1.334}
{"bond": "C2-F4", "length_angstrom": 1.341}
{"bond": "C2-C5", "length_angstrom": 1.521}
{"bond": "C5-C6", "length_angstrom": 1.505}
{"bond": "C6=C7", "length_angstrom": 1.338}
{"bond": "C7-N8", "length_angstrom": 1.384}
{"bond": "N8-C9", "length_angstrom": 1.384}
{"bond": "C9=C10", "length_angstrom": 1.338}
{"bond": "C10-C5", "length_angstrom": 1.505}

{"angle": "F1-C2-F3", "value_degrees": 107.3}
{"angle": "F1-C2-F4", "value_degrees": 107.0}
{"angle": "F1-C2-C5", "value_degrees": 111.1}
{"angle": "F3-C2-F4", "value_degrees": 107.3}
{"angle": "F3-C2-C5", "value_degrees": 112.7}
{"angle": "F4-C2-C5", "value_degrees": 111.1}
{"angle": "C2-C5-C6", "value_degrees": 110.8}
{"angle": "C2-C5-C10", "value_degrees": 110.8}
{"angle": "C6-C5-C10", "value_degrees": 110.4}
{"angle": "C5-C6-C7", "value_degrees": 121.8}
{"angle": "C6-C7-N8", "value_degrees": 122.5}
{"angle": "C7-N8-C9", "value_degrees": 118.1}
{"angle": "N8-C9-C10", "value_degrees": 122.5}
{"angle": "C9-C10-C5", "value_degrees": 121.7}

### C#CCCCS

{"bond": "C1#C2", "length_angstrom": 1.206}
{"bond": "C2-C3", "length_angstrom": 1.462}
{"bond": "C3-C4", "length_angstrom": 1.530}
{"bond": "C4-C5", "length_angstrom": 1.521}
{"bond": "C5-S6", "length_angstrom": 1.816}

{"angle": "C1-C2-C3", "value_degrees": 178.1}
{"angle": "C2-C3-C4", "value_degrees": 112.6}
{"angle": "C3-C4-C5", "value_degrees": 113.7}
{"angle": "C4-C5-S6", "value_degrees": 114.5}

### CC(=O)NCC(=O)NCC(C)C

{"bond": "C1-C2", "length_angstrom": 1.505}
{"bond": "C2=O3", "length_angstrom": 1.225}
{"bond": "C2-N4", "length_angstrom": 1.353}
{"bond": "N4-C5", "length_angstrom": 1.452}
{"bond": "C5-C6", "length_angstrom": 1.526}
{"bond": "C6=O7", "length_angstrom": 1.221}
{"bond": "C6-N8", "length_angstrom": 1.350}
{"bond": "N8-C9", "length_angstrom": 1.449}
{"bond": "C9-C10", "length_angstrom": 1.527}
{"bond": "C10-C11", "length_angstrom": 1.522}
{"bond": "C10-C12", "length_angstrom": 1.523}

{"angle": "C1-C2-O3", "value_degrees": 121.8}
{"angle": "C1-C2-N4", "value_degrees": 116.3}
{"angle": "O3-C2-N4", "value_degrees": 121.9}
{"angle": "C2-N4-C5", "value_degrees": 121.7}
{"angle": "N4-C5-C6", "value_degrees": 111.8}
{"angle": "C5-C6-O7", "value_degrees": 121.6}
{"angle": "C5-C6-N8", "value_degrees": 114.0}
{"angle": "O7-C6-N8", "value_degrees": 124.3}
{"angle": "C6-N8-C9", "value_degrees": 121.0}
{"angle": "N8-C9-C10", "value_degrees": 113.3}
{"angle": "C9-C10-C11", "value_degrees": 109.5}
{"angle": "C9-C10-C12", "value_degrees": 111.2}
{"angle": "C11-C10-C12", "value_degrees": 111.0}

### O=C(O)[C@@H](Cl)CCBr

{"bond": "O1=C2", "length_angstrom": 1.201}
{"bond": "C2-O3", "length_angstrom": 1.341}
{"bond": "C2-C4", "length_angstrom": 1.514}
{"bond": "C4-Cl5", "length_angstrom": 1.792}
{"bond": "C4-C6", "length_angstrom": 1.513}
{"bond": "C6-C7", "length_angstrom": 1.511}
{"bond": "C7-Br8", "length_angstrom": 1.949}

{"angle": "O1-C2-O3", "value_degrees": 123.9}
{"angle": "O1-C2-C4", "value_degrees": 124.5}
{"angle": "O3-C2-C4", "value_degrees": 111.6}
{"angle": "C2-C4-Cl5", "value_degrees": 107.1}
{"angle": "C2-C4-C6", "value_degrees": 111.5}
{"angle": "Cl5-C4-C6", "value_degrees": 110.9}
{"angle": "C4-C6-C7", "value_degrees": 113.8}
{"angle": "C6-C7-Br8", "value_degrees": 111.6}

### CC(C)(C)COC(=O)NCC#N

{"bond": "C1-C2", "length_angstrom": 1.526}
{"bond": "C2-C3", "length_angstrom": 1.527}
{"bond": "C2-C4", "length_angstrom": 1.526}
{"bond": "C2-C5", "length_angstrom": 1.523}
{"bond": "C5-O6", "length_angstrom": 1.440}
{"bond": "O6-C7", "length_angstrom": 1.341}
{"bond": "C7=O8", "length_angstrom": 1.207}
{"bond": "C7-N9", "length_angstrom": 1.370}
{"bond": "N9-C10", "length_angstrom": 1.440}
{"bond": "C10-C11", "length_angstrom": 1.474}
{"bond": "C11#N12", "length_angstrom": 1.156}

{"angle": "C1-C2-C3", "value_degrees": 109.8}
{"angle": "C1-C2-C4", "value_degrees": 110.0}
{"angle": "C1-C2-C5", "value_degrees": 110.1}
{"angle": "C3-C2-C4", "value_degrees": 109.7}
{"angle": "C3-C2-C5", "value_degrees": 106.7}
{"angle": "C4-C2-C5", "value_degrees": 110.5}
{"angle": "C2-C5-O6", "value_degrees": 111.7}
{"angle": "C5-O6-C7", "value_degrees": 116.3}
{"angle": "O6-C7-O8", "value_degrees": 126.3}
{"angle": "O6-C7-N9", "value_degrees": 109.5}
{"angle": "O8-C7-N9", "value_degrees": 124.2}
{"angle": "C7-N9-C10", "value_degrees": 118.6}
{"angle": "N9-C10-C11", "value_degrees": 112.7}
{"angle": "C10-C11-N12", "value_degrees": 178.0}